## Conformers (computed, isolated molecules, atoms numbered as in the SMILES, hydrogens last, ±0.004 eV)

### C/N=N\CCF

conformer: shape | energy above the lowest (eV)
- 1: N2-N3-C4-C5 180°; N3-C4-C5-F6 -180° | 0.000
- 2: N2-N3-C4-C5 106°; N3-C4-C5-F6 -72° | 0.017

### O=S(=O)(N[C@@H]1CC[C@@H](Cl)c2ccncc21)c1ccc2[nH]ccc2c1

- 1: O1-S2-N4-C5 -178°; S2-N4-C5-C6 -100°; O1-S2-C16-C17 36° | 0.000
- 2: O1-S2-N4-C5 50°; S2-N4-C5-C6 -102°; O1-S2-C16-C17 -18° | 0.021
- 3: O1-S2-N4-C5 159°; S2-N4-C5-C6 175°; O1-S2-C16-C17 48° | 0.081
- 4: O1-S2-N4-C5 163°; S2-N4-C5-C6 -90°; O1-S2-C16-C17 42° | 0.090
- 5: O1-S2-N4-C5 162°; S2-N4-C5-C6 -92°; O1-S2-C16-C17 39° | 0.091

### NS(=O)(=O)[C@@H]1CCS[C@@H](C[C@@H](O)[N+](=O)[O-])CC1

- 1: H18-N1-S2-O3 122°; N1-S2-C5-C6 -171°; S8-C9-C10-C11 -71°; C9-C10-C11-O12 -44°; C10-C11-O12-H29 148°; hydrogen bond O12-H···O15 1.99 Å | 0.000
- 2: H18-N1-S2-O3 -5°; N1-S2-C5-C6 62°; S8-C9-C10-C11 -65°; C9-C10-C11-O12 -180°; C10-C11-O12-H29 65° | 0.002
- 3: H18-N1-S2-O3 129°; N1-S2-C5-C6 67°; S8-C9-C10-C11 -55°; C9-C10-C11-O12 -41°; C10-C11-O12-H29 152°; hydrogen bond O12-H···O15 2.01 Å | 0.016
- 4: H18-N1-S2-O3 -5°; N1-S2-C5-C6 -59°; S8-C9-C10-C11 -59°; C9-C10-C11-O12 176°; C10-C11-O12-H29 68° | 0.028
- 5: H18-N1-S2-O3 -130°; N1-S2-C5-C6 -171°; S8-C9-C10-C11 53°; C9-C10-C11-O12 66°; C10-C11-O12-H29 144°; hydrogen bond O12-H···O14 1.97 Å | 0.038

### NS(=O)(=O)[C@@H]1CCS[C@H](C[C@@H](O)[N+](=O)[O-])CC1

- 1: H18-N1-S2-O3 -4°; N1-S2-C5-C6 65°; S8-C9-C10-C11 174°; C9-C10-C11-O12 -44°; C10-C11-O12-H29 157°; hydrogen bond O12-H···O14 2.07 Å | 0.000
- 2: H18-N1-S2-O3 -2°; N1-S2-C5-C6 64°; S8-C9-C10-C11 91°; C9-C10-C11-O12 -178°; C10-C11-O12-H29 72° | 0.014
- 3: H18-N1-S2-O3 -123°; N1-S2-C5-C6 -63°; S8-C9-C10-C11 69°; C9-C10-C11-O12 -70°; C10-C11-O12-H29 48° | 0.025
- 4: H18-N1-S2-O3 130°; N1-S2-C5-C6 -179°; S8-C9-C10-C11 64°; C9-C10-C11-O12 63°; C10-C11-O12-H29 79° | 0.029
- 5: H18-N1-S2-O3 4°; N1-S2-C5-C6 61°; S8-C9-C10-C11 66°; C9-C10-C11-O12 60°; C10-C11-O12-H29 83°; hydrogen bond O12-H···O14 2.08 Å | 0.064

### NS(=O)(=O)[C@@H]1CCS[C@H](C[C@H](O)[N+](=O)[O-])CC1

- 1: H18-N1-S2-O3 -4°; N1-S2-C5-C6 64°; S8-C9-C10-C11 66°; C9-C10-C11-O12 -158°; C10-C11-O12-H29 -162° | 0.000
- 2: H18-N1-S2-O3 -132°; N1-S2-C5-C6 -175°; S8-C9-C10-C11 178°; C9-C10-C11-O12 -59°; C10-C11-O12-H29 -77° | 0.011
- 3: H18-N1-S2-O3 5°; N1-S2-C5-C6 -68°; S8-C9-C10-C11 -50°; C9-C10-C11-O12 -60°; C10-C11-O12-H29 -73° | 0.080
- 4: H18-N1-S2-O3 -133°; N1-S2-C5-C6 -175°; S8-C9-C10-C11 137°; C9-C10-C11-O12 177°; C10-C11-O12-H29 -63° | 0.094
- 5: H18-N1-S2-O3 132°; N1-S2-C5-C6 -61°; S8-C9-C10-C11 60°; C9-C10-C11-O12 42°; C10-C11-O12-H29 -149°; hydrogen bond O12-H···O15 1.99 Å | 0.094

### c1ccc(C[C@@H]2C[C@H]2Oc2ccccc2)cc1

- 1: C3-C4-C5-C6 68°; C4-C5-C6-C7 151°; C7-C8-O9-C10 151°; C8-O9-C10-C11 -179° | 0.000
- 2: C3-C4-C5-C6 97°; C4-C5-C6-C7 -79°; C7-C8-O9-C10 151°; C8-O9-C10-C11 178° | 0.059
- 3: C3-C4-C5-C6 98°; C4-C5-C6-C7 -83°; C7-C8-O9-C10 148°; C8-O9-C10-C11 1° | 0.059
- 4: C3-C4-C5-C6 94°; C4-C5-C6-C7 156°; C7-C8-O9-C10 -81°; C8-O9-C10-C11 0° | 0.074